## Computed deprotonation enthalpies (isolated molecules, 298.15 K, ±0.02 eV)

### C=CC1CCN(CC)C(=O)C1

ion formed: atom | deprotonation enthalpy (eV)
C=CC1[CH-]C(=O)N(CC)CC1: C | 16.151

### NC(=O)N1CC(CO)CC1=O

NC(=O)N1CC(CO)[CH-]C1=O: C | 15.426
[NH-]C(=O)N1CC(CO)CC1=O: N | 15.585
NC(=O)N1CC(C[O-])CC1=O: O | 15.622